## Calculated vibrations (gas phase, harmonic)

### OB(O)Cc1cccc(O)c1, C7H9BO3

Harmonic vibrations (cm^-1): 30, 38, 86, 227, 238, 281, 309, 344, 424, 441, 458, 477, 534, 563, 574, 628, 641, 708, 758, 783, 798, 862, 885, 897, 965, 982, 1015, 1032, 1054, 1100, 1145, 1175, 1180, 1208, 1233, 1316, 1345, 1346, 1373, 1439, 1457, 1512, 1528, 1638, 1668, 3039, 3092, 3172, 3178, 3192, 3201, 3828, 3843, 3856
Zero-point energy: 413 kJ/mol
Entropy at 298.15 K (vibrations below 60 cm^-1 counted as 60): 417.5 J/(mol K)
Rotational constants (GHz): 2.319, 0.602, 0.543

### COc1ccc(C#CCS)cc1, C10H10OS

Harmonic vibrations (cm^-1): 7, 42, 60, 98, 129, 184, 213, 250, 262, 312, 336, 415, 422, 459, 509, 529, 541, 640, 660, 710, 730, 798, 818, 824, 847, 956, 979, 992, 1015, 1033, 1082, 1126, 1183, 1193, 1213, 1218, 1269, 1285, 1304, 1329, 1334, 1446, 1473, 1480, 1507, 1518, 1553, 1616, 1660, 2297, 2710, 3024, 3067, 3093, 3115, 3161, 3196, 3198, 3212, 3223
Zero-point energy: 448 kJ/mol
Entropy at 298.15 K (vibrations below 60 cm^-1 counted as 60): 463.5 J/(mol K)
Rotational constants (GHz): 3.083, 0.253, 0.236

### C#C/C=C/C=C/C=C/Oc1ccccc1, C14H12O

Harmonic vibrations (cm^-1): 25, 33, 51, 70, 101, 145, 160, 205, 229, 250, 273, 321, 367, 420, 434, 448, 473, 502, 564, 584, 607, 624, 634, 655, 704, 770, 812, 838, 839, 858, 888, 912, 928, 964, 982, 1001, 1015, 1018, 1019, 1044, 1098, 1137, 1168, 1173, 1184, 1190, 1236, 1269, 1281, 1316, 1324, 1326, 1338, 1354, 1375, 1492, 1530, 1624, 1641, 1648, 1665, 1700, 2150, 3139, 3150, 3160, 3164, 3167, 3180, 3186, 3194, 3204, 3210, 3216, 3462
Zero-point energy: 559 kJ/mol
Entropy at 298.15 K (vibrations below 60 cm^-1 counted as 60): 502.4 J/(mol K)
Rotational constants (GHz): 3.130, 0.140, 0.135

### C#C/C=C/C=C\C=C/Oc1ccccc1, C14H12O

Harmonic vibrations (cm^-1): 18, 37, 37, 74, 111, 133, 145, 166, 201, 269, 333, 340, 416, 420, 444, 481, 515, 538, 570, 609, 618, 623, 653, 704, 735, 769, 775, 807, 841, 861, 865, 913, 936, 967, 982, 998, 1001, 1009, 1019, 1027, 1044, 1096, 1103, 1171, 1182, 1187, 1247, 1260, 1282, 1294, 1324, 1331, 1353, 1391, 1472, 1492, 1530, 1607, 1640, 1647, 1658, 1692, 2151, 3159, 3162, 3178, 3184, 3186, 3190, 3194, 3204, 3210, 3213, 3215, 3464
Zero-point energy: 560 kJ/mol
Entropy at 298.15 K (vibrations below 60 cm^-1 counted as 60): 499.7 J/(mol K)
Rotational constants (GHz): 2.879, 0.159, 0.154